Bond lengths and angles, computed (gas phase, atoms numbered as in the SMILES, hydrogens last)

CS[C@]1(OC(F)(F)F)C[C@H]2[C@H](CC[C@H]2P(C)C)[C@@H]1OC(F)(F)F

bond: length (Å)
C1-S2: 1.801
S2-C3: 1.800
C3-O4: 1.453
O4-C5: 1.344
C5-F6: 1.329
C5-F7: 1.326
C5-F8: 1.339
C3-C9: 1.522
C9-C10: 1.537
C10-C11: 1.564
C11-C12: 1.536
C12-C13: 1.530
C13-C14: 1.531
C14-P15: 1.846
P15-C16: 1.839
P15-C17: 1.837
C11-C18: 1.540
C18-O19: 1.435
O19-C20: 1.336
C20-F21: 1.338
C20-F22: 1.342
C20-F23: 1.319
C18-C3: 1.546
C14-C10: 1.542
C1-H24: 1.087
C1-H25: 1.086
C1-H26: 1.086
C9-H27: 1.092
C9-H28: 1.088
C10-H29: 1.087
C11-H30: 1.088
C12-H31: 1.087
C12-H32: 1.091
C13-H33: 1.089
C13-H34: 1.092
C14-H35: 1.097
C16-H36: 1.090
C16-H37: 1.092
C16-H38: 1.090
C17-H39: 1.092
C17-H40: 1.089
C17-H41: 1.090
C18-H42: 1.088

angle: value (degrees)
C1-S2-C3: 101.0
S2-C3-O4: 112.5
S2-C3-C9: 110.8
S2-C3-C18: 116.7
O4-C3-C9: 113.6
O4-C3-C18: 100.6
C9-C3-C18: 101.9
C3-O4-C5: 122.0
O4-C5-F6: 114.1
O4-C5-F7: 107.2
O4-C5-F8: 112.8
F6-C5-F7: 108.4
F6-C5-F8: 106.7
F7-C5-F8: 107.4

CS[C@]1(OC(F)(F)F)C[C@@H]2[C@H](CC[C@H]2P(C)C)[C@H]1OC(F)(F)F

bond: length (Å)
C1-S2: 1.799
S2-C3: 1.808
C3-O4: 1.437
O4-C5: 1.341
C5-F6: 1.320
C5-F7: 1.341
C5-F8: 1.335
C3-C9: 1.552
C9-C10: 1.520
C10-C11: 1.521
C11-C12: 1.516
C12-C13: 1.557
C13-C14: 1.563
C14-P15: 1.841
P15-C16: 1.838
P15-C17: 1.838
C11-C18: 1.507
C18-O19: 1.427
O19-C20: 1.342
C20-F21: 1.320
C20-F22: 1.341
C20-F23: 1.332
C18-C3: 1.587
C14-C10: 1.524
C1-H24: 1.086
C1-H25: 1.087
C1-H26: 1.087
C9-H27: 1.086
C9-H28: 1.088
C10-H29: 1.097
C11-H30: 1.096
C12-H31: 1.091
C12-H32: 1.088
C13-H33: 1.089
C13-H34: 1.091
C14-H35: 1.097
C16-H36: 1.089
C16-H37: 1.092
C16-H38: 1.089
C17-H39: 1.090
C17-H40: 1.092
C17-H41: 1.089
C18-H42: 1.092

angle: value (degrees)
C1-S2-C3: 100.8
S2-C3-O4: 105.3
S2-C3-C9: 111.5
S2-C3-C18: 105.3
O4-C3-C9: 116.6
O4-C3-C18: 111.6
C9-C3-C18: 106.0
C3-O4-C5: 121.4
O4-C5-F6: 107.8
O4-C5-F7: 112.3
O4-C5-F8: 113.9
F6-C5-F7: 107.6
F6-C5-F8: 108.4
F7-C5-F8: 106.7

C=C/C=C(\OC(F)(F)F)C(=O)[S@](C)=O

bond: length (Å)
C1=C2: 1.340
C2-C3: 1.445
C3=C4: 1.346
C4-O5: 1.394
O5-C6: 1.353
C6-F7: 1.330
C6-F8: 1.316
C6-F9: 1.336
C4-C10: 1.468
C10=O11: 1.204
C10-S12: 1.869
S12-C13: 1.802
S12=O14: 1.483
C1-H15: 1.082
C1-H16: 1.080
C2-H17: 1.080
C3-H18: 1.083
C13-H19: 1.087
C13-H20: 1.086
C13-H21: 1.088

angle: value (degrees)
C1-C2-C3: 120.9
C2-C3-C4: 124.7
C3-C4-O5: 120.8
C3-C4-C10: 125.0
O5-C4-C10: 113.9
C4-O5-C6: 116.0
O5-C6-F7: 112.8
O5-C6-F8: 107.8
O5-C6-F9: 111.8
F7-C6-F8: 109.1
F7-C6-F9: 106.8
F8-C6-F9: 108.4
C4-C10-O11: 124.3
C4-C10-S12: 121.7

N[C@H](O)C(=O)NC[N+](=O)[O-]

bond: length (Å)
N1-C2: 1.438
C2-O3: 1.401
C2-C4: 1.528
C4=O5: 1.215
C4-N6: 1.363
N6-C7: 1.407
C7-N8: 1.528
N8=O9: 1.217
N8-O10: 1.216
N1-H11: 1.013
N1-H12: 1.010
C2-H13: 1.095
O3-H14: 0.967
N6-H15: 1.008
C7-H16: 1.084
C7-H17: 1.084

angle: value (degrees)
N1-C2-O3: 114.0
N1-C2-C4: 109.6
O3-C2-C4: 108.6
C2-C4-O5: 121.3
C2-C4-N6: 114.9
O5-C4-N6: 123.7
C4-N6-C7: 119.1
N6-C7-N8: 112.5
C7-N8-O9: 114.9
C7-N8-O10: 118.6
O9-N8-O10: 126.5

C=C[C@H](N/C=C/C(=O)O)c1cccs1

bond: length (Å)
C1=C2: 1.331
C2-C3: 1.503
C3-N4: 1.455
N4-C5: 1.362
C5=C6: 1.348
C6-C7: 1.457
C7=O8: 1.211
C7-O9: 1.355
C3-C10: 1.505
C10:C11: 1.366
C11:C12: 1.422
C12:C13: 1.365
C13:S14: 1.713
S14:C10: 1.718
C1-H15: 1.082
C1-H16: 1.080
C2-H17: 1.085
C3-H18: 1.097
N4-H19: 1.004
C5-H20: 1.083
C6-H21: 1.078
O9-H22: 0.965
C11-H23: 1.080
C12-H24: 1.079
C13-H25: 1.077

angle: value (degrees)
C1-C2-C3: 123.4
C2-C3-N4: 108.6
C2-C3-C10: 110.7
N4-C3-C10: 111.4
C3-N4-C5: 121.9
N4-C5-C6: 126.8
C5-C6-C7: 117.9
C6-C7-O8: 126.9
C6-C7-O9: 111.6
O8-C7-O9: 121.5
C3-C10-C11: 127.5
C3-C10-S14: 121.1
C11-C10-S14: 111.3
C10-C11-C12: 112.7